## Computed conformers (isolated molecules, atoms numbered as in the SMILES, hydrogens last, from a machine-learned potential, ±0.004 eV)

### CO[C@H]1CC[C@@H](CO)C1

conformer	shape	relative energy (eV)
1	C1-O2-C3-C4 72°; C5-C6-C7-O8 54°; C6-C7-O8-H21 28°; hydrogen bond O8-H···O2 1.91 Å	0.000
2	C1-O2-C3-C4 171°; C5-C6-C7-O8 -177°; C6-C7-O8-H21 -178°	0.091
3	C1-O2-C3-C4 169°; C5-C6-C7-O8 -62°; C6-C7-O8-H21 63°	0.098
4	C1-O2-C3-C4 75°; C5-C6-C7-O8 -173°; C6-C7-O8-H21 -65°	0.103
5	C1-O2-C3-C4 74°; C5-C6-C7-O8 -59°; C6-C7-O8-H21 -60°	0.111

### CO[C@H]1CC[C@H](OC(C)=O)C1

conformer	shape	relative energy (eV)
1	C1-O2-C3-C4 168°; C5-C6-O7-C8 168°; C6-O7-C8-C9 180°	0.000
2	C1-O2-C3-C4 79°; C5-C6-O7-C8 168°; C6-O7-C8-C9 180°	0.000
3	C1-O2-C3-C4 168°; C5-C6-O7-C8 170°; C6-O7-C8-C9 -178°	0.001
4	C1-O2-C3-C4 75°; C5-C6-O7-C8 76°; C6-O7-C8-C9 180°	0.019
5	C1-O2-C3-C4 72°; C5-C6-O7-C8 81°; C6-O7-C8-C9 180°	0.025